Electron affinities of radicals, computed (gas phase, 298.15 K, from a machine-learned potential, ±0.5 kcal/mol)

radical	anion	electron affinity (kcal/mol)
[NH]Nc1nsc(F)n1	[NH-]Nc1nsc(F)n1	23.6
C#Cc1cocc1[NH]	C#Cc1cocc1[NH-]	32.3
CS(=O)(=O)[C]1CCCC1	CS(=O)(=O)[C-]1CCCC1	38.6
N[N]c1nsc(F)n1	N[N-]c1nsc(F)n1	41.2
CCc1ncccc1[NH]	CCc1ncccc1[NH-]	43.3
[CH2]C(=O)C(C)CCl	[CH2-]C(=O)C(C)CCl	51.0
[CH2]S(=O)(=O)C1CCCC1	[CH2-]S(=O)(=O)C1CCCC1	51.8
C=CC(=O)OC[S]	C=CC(=O)OC[S-]	56.3
CSC1=CN=C[N]1	CSc1cnc[n-]1	57.1
[O]CNC(=O)C[N+](=O)[O-]	O=C(C[N+](=O)[O-])NC[O-]	70.1
[C]#Cc1cocc1N	[C-]#Cc1cocc1N	72.1
O=C(C[N+](=O)[O-])[N]CO	O=C(C[N+](=O)[O-])[N-]CO	86.0